Enthalpies of homolysis, computed (isolated molecules, 298.15 K, some bonds left out, from a machine-learned potential, ±0.5 kcal/mol)

O=C1CC(C(F)(F)F)CCN1Br

bond: radicals formed, enthalpy of homolysis (kcal/mol)
C-F: O=C1CC([C](F)F)CCN1Br + [F] (fluorine atom), 127.6
C-H: O=C1CC(C(F)(F)F)[CH]CN1Br + [H] (hydrogen atom), 100.9
C-H: O=C1C[C](C(F)(F)F)CCN1Br + [H] (hydrogen atom), 100.0
C-C: O=C1C[CH]CCN1Br + F[C](F)F, 99.1
C-H: O=C1[CH]C(C(F)(F)F)CCN1Br + [H] (hydrogen atom), 95.6
C-H: O=C1CC(C(F)(F)F)C[CH]N1Br + [H] (hydrogen atom), 92.9
Br-N: O=C1CC(C(F)(F)F)CC[N]1 + [Br] (bromine atom), 54.0

O=CC1=NNCC1

C-C: [CH]=O (formyl radical) + [C]1=NNCC1, 100.5
C-H: O=[C]C1=NNCC1 + [H] (hydrogen atom), 92.5
C-H: O=CC1=NN[CH]C1 + [H] (hydrogen atom), 87.4
N-H: O=CC1=N[N]CC1 + [H] (hydrogen atom), 87.2
C-H: O=CC1=NNC[CH]1 + [H] (hydrogen atom), 84.0

NC(=O)c1ccnnn1

C-H: NC(=O)c1[c]cnnn1 + [H] (hydrogen atom), 114.6
C-H: NC(=O)c1c[c]nnn1 + [H] (hydrogen atom), 108.5
C-N: [NH2] (amino radical) + O=[C]c1ccnnn1, 107.5
C-C: N[C]=O + [c]1ccnnn1, 98.9

CCCC(=O)Nc1ccccc1

C-H: CCCC(=O)Nc1cc[c]cc1 + [H] (hydrogen atom), 113.4
C-H: CCCC(=O)Nc1[c]cccc1 + [H] (hydrogen atom), 112.9
C-H: CCCC(=O)Nc1c[c]ccc1 + [H] (hydrogen atom), 112.5
C-N: CCCC([NH])=O + [c]1ccccc1 (phenyl radical), 110.0
C-H: [CH2]CCC(=O)Nc1ccccc1 + [H] (hydrogen atom), 101.8
C-H: C[CH]CC(=O)Nc1ccccc1 + [H] (hydrogen atom), 99.2
N-H: CCCC(=O)[N]c1ccccc1 + [H] (hydrogen atom), 96.3
C-H: CC[CH]C(=O)Nc1ccccc1 + [H] (hydrogen atom), 93.8
C-C: [CH3] (methyl radical) + [CH2]CC(=O)Nc1ccccc1, 90.1
C-C: [CH2]CC + O=[C]Nc1ccccc1, 87.6
C-C: [CH2]C (ethyl radical) + [CH2]C(=O)Nc1ccccc1, 85.4
C-N: CCC[C]=O + [NH]c1ccccc1, 83.3

CCCSCC(C)=O

C-H: [CH2]CCSCC(C)=O + [H] (hydrogen atom), 101.7
C-H: C[CH]CSCC(C)=O + [H] (hydrogen atom), 97.8
C-H: [CH2]C(=O)CSCCC + [H] (hydrogen atom), 96.0
C-H: CC[CH]SCC(C)=O + [H] (hydrogen atom), 94.0
C-C: [CH3] (methyl radical) + [CH2]CSCC(C)=O, 88.6
C-C: CCCSC[C]=O + [CH3] (methyl radical), 85.9
C-H: CCCS[CH]C(C)=O + [H] (hydrogen atom), 84.8
C-C: [CH2]C (ethyl radical) + [CH2]SCC(C)=O, 82.6
C-C: [CH2]SCCC + C[C]=O (acetyl radical), 76.4
C-S: [CH2]CC + CC(=O)C[S], 75.7
C-S: CCC[S] + [CH2]C(C)=O, 68.5

O=P(O)(O)c1ccc(C(F)(F)F)o1

C-H: O=P(O)(O)c1[c]cc(C(F)(F)F)o1 + [H] (hydrogen atom), 121.7
C-H: O=P(O)(O)c1c[c]c(C(F)(F)F)o1 + [H] (hydrogen atom), 121.5
O-P: O=[P](O)c1ccc(C(F)(F)F)o1 + [OH] (hydroxyl radical), 121.2
C-F: O=P(O)(O)c1ccc([C](F)F)o1 + [F] (fluorine atom), 117.4
O-H: [O]P(=O)(O)c1ccc(C(F)(F)F)o1 + [H] (hydrogen atom), 115.8
C-C: O=P(O)(O)c1cc[c]o1 + F[C](F)F, 114.2
C-P: O=[P](O)O + FC(F)(F)c1cc[c]o1, 108.1